Isomers, computed (isolated molecules, 298.15 K)

C17H21N3O2S2 (±1 kcal/mol):

isomer: relative enthalpy (kcal/mol)
O=S(=O)(N[C@@H]1CCCNCC1)c1ccc2c3c(cnc2c1)SCC3: 0.0
O=C(Nc1cccc(/C=N/[C@@]23CCS[C@@H]2CNC3)c1)[C@@H]1CCOS1: 18.7
CC(C)N(c1ccc2cccnc2c1)S(=O)(=O)[C@@]12N[C@@H]1CCCS2: 20.9
O=C(Oc1ccccc1CCc1nnns1)[C@@H]1CCCCCCS1: 21.6

C11H16O2 (±0.2 kcal/mol):

COC[C@@H]1CC[C@@H](c2ccco2)C1: 0.0
COC[C@@H]1CC[C@H](c2ccco2)C1: 0.3

C7H14O (±0.18 kcal/mol):

CO/C=C/C(C)(C)C: 0.0
CO/C=C\C(C)(C)C: 2.3

C6H7ClO3 (±0.5 kcal/mol):

CC(=O)[C@@H]1COC(=O)[C@@H]1Cl: 0.0
O=C(O)/C=C/C(=O)CCCl: 2.1
O=C=C(CCCl)CC(=O)O: 8.9